**Calculated bond dissociation enthalpy by substituent (isolated molecules, 298.15 K, ±2 kJ/mol)**

substituent: molecule, product, bond dissociation enthalpy (kJ/mol)
- dihydroxyboryl: N#CC(O)(Cc1ccc(F)cc1)B(O)O, N#CC([O])(Cc1ccc(F)cc1)B(O)O + [H], 442.9
- 2-thienyl: N#CC(O)(Cc1ccc(F)cc1)c1cccs1, N#CC([O])(Cc1ccc(F)cc1)c1cccs1 + [H], 454.4
- H: N#CC(O)Cc1ccc(F)cc1, N#CC([O])Cc1ccc(F)cc1 + [H], 455.8
- cyano: N#CC(O)(C#N)Cc1ccc(F)cc1, N#CC([O])(C#N)Cc1ccc(F)cc1 + [H], 460.3
- difluoromethyl: N#CC(O)(Cc1ccc(F)cc1)C(F)F, N#CC([O])(Cc1ccc(F)cc1)C(F)F + [H], 462.7
- methoxycarbonyl: COC(=O)C(O)(C#N)Cc1ccc(F)cc1, COC(=O)C([O])(C#N)Cc1ccc(F)cc1 + [H], 467.7

- fluoro: NC(=O)COCF, [CH2]C(N)=O + [O]CF, 337.0
- carbamoyl: NC(=O)COCC(N)=O, [CH2]C(N)=O + NC(=O)C[O], 340.4
- hydroxy: NC(=O)COCO, [CH2]C(N)=O + [O]CO, 341.7
- methylthio: CSCOCC(N)=O, CSC[O] + [CH2]C(N)=O, 342.6
- acetoxy: CC(=O)OCOCC(N)=O, CC(=O)OC[O] + [CH2]C(N)=O, 342.7
- acetyl: CC(=O)COCC(N)=O, CC(=O)C[O] + [CH2]C(N)=O, 343.1
- bromo: NC(=O)COCBr, [CH2]C(N)=O + [O]CBr, 345.0
- amino: NCOCC(N)=O, NC[O] + [CH2]C(N)=O, 345.5
- dimethylamino: CN(C)COCC(N)=O, CN(C)C[O] + [CH2]C(N)=O, 345.5
- tert-butyl: CC(C)(C)COCC(N)=O, CC(C)(C)C[O] + [CH2]C(N)=O, 345.7
- mercapto: NC(=O)COCS, [CH2]C(N)=O + [O]CS, 345.9
- cyclobutyl: NC(=O)COCC1CCC1, [CH2]C(N)=O + [O]CC1CCC1, 346.3
- hydroxymethyl: NC(=O)COCCO, [CH2]C(N)=O + [O]CCO, 347.8
- ethyl: CCCOCC(N)=O, CCC[O] + [CH2]C(N)=O, 348.1
- phenyl: NC(=O)COCc1ccccc1, [CH2]C(N)=O + [O]Cc1ccccc1, 348.4
- trifluoromethyl: NC(=O)COCC(F)(F)F, [CH2]C(N)=O + [O]CC(F)(F)F, 348.4
- vinyl: C=CCOCC(N)=O, C=CC[O] + [CH2]C(N)=O, 348.8
- aminomethyl: NCCOCC(N)=O, NCC[O] + [CH2]C(N)=O, 351.6
- benzyl: NC(=O)COCCc1ccccc1, [CH2]C(N)=O + [O]CCc1ccccc1, 355.4
- acetamido: CC(=O)NCOCC(N)=O, CC(=O)NC[O] + [CH2]C(N)=O, 356.8

- H: CC(=O)OC(C)C1CC1, [CH3] + CC(O[C]=O)C1CC1, 390.9
- cyclobutyl: CC(=O)OC(CC1CCC1)C1CC1, [CH3] + O=[C]OC(CC1CCC1)C1CC1, 391.6
- chloromethyl: CC(=O)OC(CCCl)C1CC1, [CH3] + O=[C]OC(CCCl)C1CC1, 394.0
- 2-hydroxyethyl: CC(=O)OC(CCCO)C1CC1, [CH3] + O=[C]OC(CCCO)C1CC1, 394.8
- trifluoromethyl: CC(=O)OC(CC(F)(F)F)C1CC1, [CH3] + O=[C]OC(CC(F)(F)F)C1CC1, 396.5
- nitro: CC(=O)OC(C[N+](=O)[O-])C1CC1, [CH3] + O=[C]OC(C[N+](=O)[O-])C1CC1, 398.3
- cyano: CC(=O)OC(CC#N)C1CC1, [CH3] + N#CCC(O[C]=O)C1CC1, 399.5